## Reaction energies (computed, gas phase, 298.15 K, from a machine-learned potential, ±2 kJ/mol)

reaction: heat of reaction (kJ/mol)
C#CC=C(N)CCl + O ⇌ C#CCC(N)(O)CCl: -29.2
C#CCC(N)(O)C(Cl)Cl + Cl ⇌ C#CCC(N)(O)CCl + ClCl: 105.8
C#CCC(C)(N)O + CCl ⇌ C#CCC(N)(O)CCl + C: -11.2
C#CCC(N)=CCl + O ⇌ C#CCC(N)(O)CCl: -49.3
C#CC(Cl)C(N)(O)CCl + Cl ⇌ C#CCC(N)(O)CCl + ClCl: 102.5
C=CCC(N)(O)CCl ⇌ C#CCC(N)(O)CCl + [H][H]: 172.7
C#CCC(N)O + CCCl ⇌ C#CCC(N)(O)CCl + C: -24.2
C#CCC(N)(O)CO + Cl ⇌ C#CCC(N)(O)CCl + O: -15.3
C#CCC + CS(=O)C(N)O ⇌ C#CCC(N)(O)S(C)=O + C: -32.1
C=CCC(N)(O)S(C)=O ⇌ C#CCC(N)(O)S(C)=O + [H][H]: 170.1
C#CCC(N)(O)S(=O)CCl + Cl ⇌ C#CCC(N)(O)S(C)=O + ClCl: 94.6
C#C + CCC(N)(O)S(C)=O ⇌ C#CCC(N)(O)S(C)=O + C: -33.4
C#CC=C(N)S(C)=O + O ⇌ C#CCC(N)(O)S(C)=O: -39.8
C#CC(Cl)C(N)(O)S(C)=O + Cl ⇌ C#CCC(N)(O)S(C)=O + ClCl: 93.2
CC(CBr)C(N)(O)CC#N ⇌ C=C(C)C(N)(O)CC#N + Br: 59.2
CC(CO)C(N)(O)CC#N ⇌ C=C(C)C(N)(O)CC#N + O: 35.8
CC(C)C(N)(O)CC#N ⇌ C=C(C)C(N)(O)CC#N + [H][H]: 124.5
CC1(C(N)(O)CC#N)CC=CCC1 ⇌ C=C(C)C(N)(O)CC#N + C=CC=C: 154.1
CC(C)(Br)C(N)(O)CC#N ⇌ C=C(C)C(N)(O)CC#N + Br: 79.6
C=C(C)C(N)(O)CC(N)=O ⇌ C=C(C)C(N)(O)CC#N + O: 83.9
CC(C)(Cl)C(N)(O)CC#N ⇌ C=C(C)C(N)(O)CC#N + Cl: 72.2
CC(C)(O)C(N)(O)CC#N ⇌ C=C(C)C(N)(O)CC#N + O: 65.2
C=C(C)C=C(N)O + Br ⇌ C=C(C)CC(N)(O)Br: -51.5
CC(C)CC(N)(O)Br ⇌ C=C(C)CC(N)(O)Br + [H][H]: 116.2
CC(C)(Cl)CC(N)(O)Br ⇌ C=C(C)CC(N)(O)Br + Cl: 67.1
CC(CBr)CC(N)(O)Br ⇌ C=C(C)CC(N)(O)Br + Br: 61.2
CC(Br)(CBr)CC(N)(O)Br ⇌ C=C(C)CC(N)(O)Br + BrBr: 99.9
CC(CO)CC(N)(O)Br ⇌ C=C(C)CC(N)(O)Br + O: 42.9
CC(C)(O)CC(N)(O)Br ⇌ C=C(C)CC(N)(O)Br + O: 58.7
CC(C)(Br)CC(N)(O)Br ⇌ C=C(C)CC(N)(O)Br + Br: 73.0